Reaction energies, computed (isolated molecules, 298.15 K, ±3 kJ/mol):

{"reaction": "COC(Cc1ccc(C#N)cc1)N=O + methane, C -> CCc1ccc(C#N)cc1 + COCN=O", "type": "exchange of groups with methane", "reaction_enthalpy_kj_per_mol": 30}
{"reaction": "COC(Cc1ccc(C#N)cc1)N=O + water, O -> COC(Cc1ccc(C(N)=O)cc1)N=O", "type": "addition of water to the C≡N bond", "reaction_enthalpy_kj_per_mol": -73}
{"reaction": "CC#CCC(=O)N(C)CF + water, O -> CC#CCC(=O)O + CNCF", "type": "hydrolysis of the C(=O)-N bond", "reaction_enthalpy_kj_per_mol": 15}
{"reaction": "CC#CCC(=O)N(C)CF + chlorine, ClCl -> CN(CF)C(=O)CC#CCCl + hydrogen chloride, Cl", "type": "chlorination of a saturated carbon", "reaction_enthalpy_kj_per_mol": -102}
{"reaction": "CSc1cc(Br)oc1[N+](=O)[O-] + chlorine, ClCl -> O=[N+]([O-])c1oc(Br)cc1SCCl + hydrogen chloride, Cl", "type": "chlorination of a saturated carbon", "reaction_enthalpy_kj_per_mol": -118}
{"reaction": "CSc1cc(Br)oc1[N+](=O)[O-] + 3 hydrogen, [H][H] -> CSc1cc(Br)oc1N + 2 water, O", "type": "reduction of the nitro group with hydrogen", "reaction_enthalpy_kj_per_mol": -500}
{"reaction": "CSc1cnncn1 + nitric acid, O[N+](=O)[O-] -> CSc1ncnnc1[N+](=O)[O-] + water, O", "type": "nitration of the aromatic ring with nitric acid", "reaction_enthalpy_kj_per_mol": -86}
{"reaction": "CSc1cnncn1 + hydrogen peroxide, OO -> CS(=O)c1cnncn1 + water, O", "type": "oxidation of the sulfur atom with hydrogen peroxide", "reaction_enthalpy_kj_per_mol": -185}
{"reaction": "CCc1ccc2cccc(C=O)c2c1 + chlorine, ClCl -> CCc1ccc2c(Cl)ccc(C=O)c2c1 + hydrogen chloride, Cl", "type": "chlorination of the aromatic ring", "reaction_enthalpy_kj_per_mol": -121}
{"reaction": "CCc1ccc2cccc(C=O)c2c1 + methane, C -> formaldehyde, C=O + CCc1ccc2cccc(C)c2c1", "type": "exchange of groups with methane", "reaction_enthalpy_kj_per_mol": 49}
{"reaction": "O=Cc1cccc(Cc2ccccc2)c1 + methylamine, CN -> CN=Cc1cccc(Cc2ccccc2)c1 + water, O", "type": "imine formation with methylamine", "reaction_enthalpy_kj_per_mol": -21}
{"reaction": "O=Cc1cccc(Cc2ccccc2)c1 + methane, C -> Cc1cccc(C=O)c1 + toluene, Cc1ccccc1", "type": "exchange of groups with methane", "reaction_enthalpy_kj_per_mol": 11}
{"reaction": "CCCCCCC[N+](=O)[O-] + 3 hydrogen, [H][H] -> CCCCCCCN + 2 water, O", "type": "reduction of the nitro group with hydrogen", "reaction_enthalpy_kj_per_mol": -426}
{"reaction": "CCCCCCC[N+](=O)[O-] + chlorine, ClCl -> CCCCC(Cl)CC[N+](=O)[O-] + hydrogen chloride, Cl", "type": "chlorination of a saturated carbon", "reaction_enthalpy_kj_per_mol": -133}
{"reaction": "CS(=O)(=O)CC1CN(CCO)C1 -> C=CN1CC(CS(C)(=O)=O)C1 + water, O", "type": "loss of water", "reaction_enthalpy_kj_per_mol": 23}
{"reaction": "CS(=O)(=O)CC1CN(CCO)C1 + methane, C -> CC1CN(CCO)C1 + dimethyl sulfone, CS(C)(=O)=O", "type": "exchange of groups with methane", "reaction_enthalpy_kj_per_mol": 12}